A distorted molecule, calculated positions (Å) and forces (eV/Å, ±0.009). Atoms in the order of the SMILES, hydrogens last

CSCOC(=O)OCC1CCC1:

Energy above the relaxed shape: 1.326 eV

26
positions, forces
C -4.796 -0.355 0.262 0.013 0.002 0.034
S -3.954 1.211 0.555 -0.117 0.053 0.036
C -2.708 1.085 -0.721 0.084 -0.411 -0.123
O -1.719 0.090 -0.439 0.670 1.714 0.928
C -0.721 0.635 0.428 -2.824 -19.692 -6.554
O -0.573 1.627 0.760 2.420 16.178 5.444
O -0.001 -0.564 0.678 -0.270 2.204 0.333
C 1.151 -0.312 1.506 -0.118 -0.347 -0.260
C 2.406 -0.241 0.674 0.069 0.031 0.109
C 2.486 0.713 -0.539 0.007 0.016 0.041
C 3.340 -0.357 -1.253 0.004 -0.013 0.005
C 2.756 -1.404 -0.279 -0.046 0.000 -0.018
H -5.562 -0.451 1.027 -0.008 0.001 0.000
H -4.098 -1.182 0.351 0.024 -0.007 -0.001
H -5.268 -0.363 -0.718 0.009 0.011 -0.004
H -3.158 0.773 -1.658 -0.067 0.091 -0.055
H -2.242 2.061 -0.818 -0.069 0.102 -0.068
H 1.191 -1.156 2.191 0.073 0.028 0.096
H 0.988 0.606 2.064 0.091 0.029 0.121
H 3.243 -0.049 1.350 0.036 0.003 -0.027
H 2.908 1.702 -0.383 0.024 0.013 -0.003
H 1.513 0.813 -1.018 -0.020 -0.025 -0.035
H 4.401 -0.200 -1.068 0.000 0.009 -0.006
H 3.181 -0.508 -2.317 -0.008 0.000 -0.009
H 1.846 -1.849 -0.681 0.009 0.016 0.010
H 3.411 -2.188 0.093 0.016 -0.008 0.006